**Enthalpies of isomers of C6H7F3O3, calculated (isolated molecules, 298.15 K, from a machine-learned potential, ±0.5 kcal/mol)**

isomer: enthalpy above the lowest of these (kcal/mol)
- C[C@@H]1COC(=O)[C@H]1OC(F)(F)F: 0.0
- C/C(=C/CC(=O)O)OC(F)(F)F: 0.1
- O=C(O)[C@@H]1CC[C@H]1OC(F)(F)F: 4.1
- CC(=O)/C=C(\O)COC(F)(F)F: 5.1
- C=C[C@@H](OC(C)=O)OC(F)(F)F: 9.3
- O=C(O)C[C@@H]1C[C@@H]1OC(F)(F)F: 10.5
- O=C[C@@H](O)CC(=O)CC(F)(F)F: 11.5
- C=C[C@@H](OC(=O)CO)C(F)(F)F: 16.4
- C=CCC(=O)[C@@H](O)OC(F)(F)F: 19.5
- C=C[C@@H](O)C(=O)COC(F)(F)F: 26.0
- O=C(CC(F)(F)F)[C@@H](O)[C@@H]1CO1: 34.4
- C#CCC(O)(O)COC(F)(F)F: 39.4